## Calculated reaction enthalpies from bond strengths (gas phase, 298.15 K, bond dissociation enthalpies in kJ/mol, from a machine-learned potential, ±2 kJ/mol)

O=C(O)C1CCCSC1 + methane, C → methanol, CO + O=CC1CCCSC1: ΔH 136.6 kJ/mol
  broken: O-C in O=C(O)C1CCCSC1 455.2, C-H in methane, C 438.0
  formed: O-C in methanol, CO 384.1, C-H in O=CC1CCCSC1 372.5